**Torsional energies (calculated, gas phase, the rest relaxed at each angle, atoms numbered as in the SMILES, hydrogens last, machine-learned potential, ±0.1 kcal/mol)**

C/C(C=O)=N/O:

| C1-C2-C3-O4 angle (degrees) | relative energy (kcal/mol) |
| --- | --- |
| 0 | 0.0 |
| 15 | 0.3 |
| 30 | 1.0 |
| 45 | 2.0 |
| 60 | 3.1 |
| 75 | 4.2 |
| 90 | 5.0 |
| 105 | 5.6 |
| 120 | 5.8 |
| 135 | 5.8 |
| 150 | 5.8 |
| 165 | 5.7 |
| 180 | 5.7 |
| 195 | 5.7 |
| 210 | 5.8 |
| 225 | 5.8 |
| 240 | 5.8 |
| 255 | 5.6 |
| 270 | 5.0 |
| 285 | 4.2 |
| 300 | 3.1 |
| 315 | 2.0 |
| 330 | 1.0 |
| 345 | 0.3 |

CC(=N)C(C)=O:

| C1-C2-C4-C5 angle (degrees) | relative energy (kcal/mol) |
| --- | --- |
| 0 | 0.0 |
| 15 | 0.2 |
| 30 | 0.8 |
| 45 | 1.8 |
| 60 | 3.0 |
| 75 | 3.7 |
| 90 | 3.8 |
| 105 | 3.4 |
| 120 | 2.6 |
| 135 | 1.9 |
| 150 | 1.0 |
| 165 | 0.3 |
| 180 | 0.0 |
| 195 | 0.3 |
| 210 | 1.0 |
| 225 | 1.9 |
| 240 | 2.6 |
| 255 | 3.4 |
| 270 | 3.8 |
| 285 | 3.7 |
| 300 | 3.0 |
| 315 | 1.8 |
| 330 | 0.8 |
| 345 | 0.2 |

CC(=O)[C@@H]1C=CCCC1:

| C1-C2-C4-C5 angle (degrees) | relative energy (kcal/mol) |
| --- | --- |
| 0 | 1.3 |
| 15 | 1.5 |
| 30 | 1.9 |
| 45 | 2.3 |
| 60 | 2.1 |
| 75 | 2.0 |
| 90 | 2.1 |
| 105 | 2.5 |
| 120 | 2.8 |
| 135 | 2.6 |
| 150 | 2.3 |
| 165 | 1.8 |
| 180 | 1.6 |
| 195 | 1.7 |
| 210 | 1.4 |
| 225 | 1.7 |
| 240 | 2.1 |
| 255 | 1.9 |
| 270 | 1.2 |
| 285 | 0.5 |
| 300 | 0.1 |
| 315 | 0.0 |
| 330 | 0.4 |
| 345 | 1.0 |

C=C[C@@H]1CCC=C1c1cccs1:

| C6-C7-C8-C9 angle (degrees) | relative energy (kcal/mol) |
| --- | --- |
| 0 | 1.6 |
| 15 | 1.6 |
| 30 | 1.7 |
| 45 | 2.1 |
| 60 | 2.7 |
| 75 | 3.2 |
| 90 | 3.4 |
| 105 | 3.1 |
| 120 | 2.3 |
| 135 | 1.1 |
| 150 | 0.3 |
| 165 | 0.0 |
| 180 | 0.2 |
| 195 | 0.6 |
| 210 | 1.1 |
| 225 | 1.7 |
| 240 | 2.5 |
| 255 | 3.3 |
| 270 | 3.3 |
| 285 | 2.8 |
| 300 | 2.1 |
| 315 | 1.5 |
| 330 | 1.2 |
| 345 | 1.3 |

c1csc(-c2ccncn2)c1:

| S3-C4-C5-C6 angle (degrees) | relative energy (kcal/mol) |
| --- | --- |
| 0 | 0.5 |
| 15 | 0.7 |
| 30 | 1.4 |
| 45 | 2.7 |
| 60 | 4.2 |
| 75 | 5.6 |
| 90 | 6.2 |
| 105 | 5.5 |
| 120 | 4.0 |
| 135 | 2.3 |
| 150 | 1.0 |
| 165 | 0.3 |
| 180 | 0.0 |
| 195 | 0.3 |
| 210 | 1.0 |
| 225 | 2.3 |
| 240 | 4.0 |
| 255 | 5.5 |
| 270 | 6.2 |
| 285 | 5.6 |
| 300 | 4.2 |
| 315 | 2.7 |
| 330 | 1.4 |
| 345 | 0.7 |